Computed conformers of C=CO[C@H](/C=C\COC)OC(F)(F)F (isolated molecules, atoms numbered as in the SMILES, hydrogens last, ±0.1 kcal/mol)

conformer	shape	ΔE (kcal/mol)
1	C1-C2-O3-C4 -2°; C2-O3-C4-C5 -162°; O3-C4-C5-C6 124°; C5-C6-C7-O8 -25°; C6-C7-O8-C9 -73°	0.00
2	C1-C2-O3-C4 0°; C2-O3-C4-C5 -91°; O3-C4-C5-C6 120°; C5-C6-C7-O8 22°; C6-C7-O8-C9 76°	0.08
3	C1-C2-O3-C4 -178°; C2-O3-C4-C5 -170°; O3-C4-C5-C6 137°; C5-C6-C7-O8 -139°; C6-C7-O8-C9 -177°	0.43
4	C1-C2-O3-C4 -173°; C2-O3-C4-C5 -169°; O3-C4-C5-C6 122°; C5-C6-C7-O8 139°; C6-C7-O8-C9 -72°	0.54
5	C1-C2-O3-C4 -3°; C2-O3-C4-C5 -164°; O3-C4-C5-C6 113°; C5-C6-C7-O8 54°; C6-C7-O8-C9 74°	0.73